Reaction enthalpies from bond strengths, computed (gas phase, 298.15 K, bond dissociation enthalpies in kJ/mol, ±2 kJ/mol)

O=[N+]([O-])c1cscc1C1CC1 + N → Nc1cscc1C1CC1 + O=[NH+][O-]; broken C-N in O=[N+]([O-])c1cscc1C1CC1 306.2, N-H in N 448.6; formed C-N in Nc1cscc1C1CC1 437.7, N-H in O=[NH+][O-] 294.5; ΔH 754.8 - 732.2 = 22.6 kJ/mol